Conformers, calculated (gas phase, atoms numbered as in the SMILES, hydrogens last, from a machine-learned potential, ±0.1 kcal/mol)

COC[C@](N)(O)N(C)C

conformer: shape | ΔE (kcal/mol)
1: C1-O2-C3-C4 97°; O2-C3-C4-N5 44°; C3-C4-N5-H15 78°; C3-C4-O6-H17 153°; C3-C4-N7-C8 52°; hydrogen bond N5-H···O2 2.25 Å | 0.00
2: C1-O2-C3-C4 175°; O2-C3-C4-N5 41°; C3-C4-N5-H15 75°; C3-C4-O6-H17 152°; C3-C4-N7-C8 52° | 0.12
3: C1-O2-C3-C4 -176°; O2-C3-C4-N5 169°; C3-C4-N5-H15 174°; C3-C4-O6-H17 -37°; C3-C4-N7-C8 77°; hydrogen bond O6-H···O2 2.10 Å | 0.60
4: C1-O2-C3-C4 180°; O2-C3-C4-N5 50°; C3-C4-N5-H15 -174°; C3-C4-O6-H17 -172°; C3-C4-N7-C8 57° | 1.09

COC[C@](N)(O)OC

1: C1-O2-C3-C4 96°; O2-C3-C4-N5 50°; C3-C4-N5-H14 -45°; C3-C4-O6-H16 153°; C3-C4-O7-C8 168° | 0.00
2: C1-O2-C3-C4 176°; O2-C3-C4-N5 46°; C3-C4-N5-H14 70°; C3-C4-O6-H16 151°; C3-C4-O7-C8 167° | 0.07
3: C1-O2-C3-C4 96°; O2-C3-C4-N5 165°; C3-C4-N5-H14 94°; C3-C4-O6-H16 -36°; C3-C4-O7-C8 173°; hydrogen bond O6-H···O2 2.13 Å | 0.13
4: C1-O2-C3-C4 -180°; O2-C3-C4-N5 167°; C3-C4-N5-H14 52°; C3-C4-O6-H16 -40°; C3-C4-O7-C8 173°; hydrogen bond O6-H···O2 2.11 Å | 0.42
5: C1-O2-C3-C4 178°; O2-C3-C4-N5 -63°; C3-C4-N5-H14 161°; C3-C4-O6-H16 101°; C3-C4-O7-C8 59° | 0.78